Computed positions (Å) and forces (eV/Å, ±0.009), one bond to hydrogen stretched or pressed. Atoms in the order of the SMILES, hydrogens last

molecule	bond	relaxed length (Å)	length (Å)	force on H, away from its neighbour (eV/Å)	energy above the relaxed shape (eV)
CS(=O)(=O)/C(=C\C#N)C1CC1	C6–H15	1.08	0.95	6.74	0.39
N/C=C\c1ccc(Cl)cc1	C10–H18	1.08	1.30	-4.19	0.55

**CS(=O)(=O)/C(=C\C#N)C1CC1**

20
positions, forces
C -2.38 0.12 1.40 0.02 0.00 0.01
S -0.68 -0.33 1.46 0.01 0.05 0.03
O -0.58 -1.74 1.71 0.01 -0.01 0.00
O -0.01 0.61 2.32 -0.01 -0.02 -0.01
C -0.05 -0.02 -0.19 -0.04 -0.01 0.15
C -0.58 -0.62 -1.27 -2.44 -1.26 5.88
C -1.68 -1.54 -1.24 -0.06 -0.03 0.09
N -2.58 -2.26 -1.27 0.00 0.00 -0.01
C 1.13 0.86 -0.23 -0.01 0.01 -0.01
C 2.07 0.86 -1.40 -0.01 -0.02 0.01
C 2.50 0.21 -0.12 -0.01 0.02 -0.02
H -2.73 0.00 2.43 0.00 0.00 0.00
H -2.46 1.16 1.09 0.00 0.00 0.00
H -2.92 -0.55 0.74 -0.01 -0.01 -0.01
H -0.23 -0.44 -2.13 2.56 1.31 -6.10
H 1.02 1.78 0.32 0.00 -0.01 0.00
H 1.86 0.21 -2.24 -0.01 -0.01 -0.01
H 2.51 1.81 -1.66 0.00 0.00 0.00
H 2.52 -0.87 -0.09 0.00 -0.01 0.00
H 3.22 0.71 0.51 0.00 0.00 0.00

**N/C=C\c1ccc(Cl)cc1**

18
positions, forces
N 1.15 1.04 -2.43 0.02 0.03 0.00
C 2.04 0.58 -1.47 -0.05 0.02 -0.03
C 1.74 0.02 -0.28 0.03 -0.01 0.03
C 0.41 -0.20 0.27 0.08 -0.01 -0.26
C 0.22 -0.15 1.66 -0.08 -0.02 0.03
C -1.02 -0.35 2.24 0.05 0.00 -0.02
C -2.11 -0.61 1.42 0.01 0.00 0.05
Cl -3.68 -0.85 2.13 0.02 0.01 -0.02
C -1.97 -0.68 0.04 -0.03 -0.05 -0.27
C -0.71 -0.48 -0.52 0.34 -0.39 -3.68
H 0.23 1.28 -2.08 0.01 -0.01 0.00
H 1.53 1.76 -3.02 0.02 0.01 0.00
H 3.08 0.67 -1.75 0.02 -0.01 0.00
H 2.58 -0.27 0.34 -0.01 0.01 0.00
H 1.08 0.04 2.30 -0.01 0.00 -0.02
H -1.15 -0.31 3.31 0.00 0.01 0.02
H -2.82 -0.91 -0.58 0.01 0.01 0.02
H -0.57 -0.62 -1.80 -0.44 0.40 4.15